Calculated positions (bohr) and forces (hartree/bohr, ±0.00018), distorted molecules. Atoms in the order of the SMILES, hydrogens last

# CS(=O)(=O)OCCBr

Energy above the relaxed shape: 0.0294 hartree

atom x y z Fx Fy Fz
C1 3.432 3.087 -0.836 0.0452 0.0540 -0.0209
S2 2.317 0.259 -0.306 -0.0805 -0.0363 -0.0695
O3 2.269 -1.170 -2.658 0.0024 0.0209 0.0337
O4 3.232 -0.842 1.866 0.0357 -0.0299 0.0559
O5 -0.521 1.230 0.369 0.0190 -0.0059 -0.0125
C6 -2.068 -0.604 1.499 -0.0661 0.0052 -0.0156
C7 -3.330 -2.500 -0.515 0.0239 0.0443 0.0454
Br8 -5.653 -4.512 1.208 -0.0224 -0.0128 0.0131
H9 5.370 2.769 -1.407 0.0074 0.0016 -0.0013
H10 2.534 4.054 -2.362 -0.0107 -0.0025 -0.0120
H11 3.429 4.361 0.717 -0.0021 0.0012 0.0195
H12 -3.578 0.547 2.492 0.0113 -0.0152 -0.0179
H13 -1.226 -1.598 2.987 0.0237 -0.0182 0.0169
H14 -4.208 -1.379 -1.910 -0.0106 0.0063 -0.0177
H15 -2.005 -3.784 -1.205 0.0238 -0.0127 -0.0171

# CS(=O)(=O)Oc1ccc(CO)o1

Energy above the relaxed shape: 0.3013 hartree

atom x y z Fx Fy Fz
C1 1.131 -0.661 -5.007 0.1052 -0.0732 -0.0287
S2 1.243 2.721 -4.476 -0.2534 -0.2213 -0.1080
O3 3.009 3.256 -2.858 0.1723 0.0911 0.1402
O4 0.293 3.328 -6.851 0.0087 0.0770 -0.0358
O5 -1.686 2.059 -2.957 0.0103 0.0329 0.0637
C6 -1.604 1.436 -0.226 -0.0212 0.0970 -0.0648
C7 -2.020 3.075 1.881 0.0297 -0.0538 -0.0171
C8 -1.331 1.389 4.111 -0.0202 0.0391 -0.1141
C9 -0.718 -0.716 2.918 -0.0184 -0.0986 -0.0186
C10 -0.304 -3.368 3.542 -0.0750 0.0275 0.1485
O11 1.984 -4.045 3.590 0.1638 -0.0607 -0.0248
O12 -1.010 -0.928 0.157 0.0097 0.0474 0.0625
H13 3.091 -0.919 -6.193 -0.0397 0.0063 0.0148
H14 -0.325 -1.769 -6.431 0.0290 0.0428 0.0489
H15 1.990 -1.896 -3.277 -0.0393 0.0311 -0.0349
H16 -2.369 5.097 2.013 -0.0010 -0.0102 -0.0101
H17 -1.893 2.027 5.828 0.0004 -0.0002 0.0564
H18 -1.605 -5.054 3.265 0.0135 0.0336 -0.0123
H19 -0.749 -3.123 6.485 -0.0079 -0.0028 -0.0548
H20 3.629 -3.156 4.090 -0.0665 -0.0051 -0.0110